# Isomers (calculated, isolated molecules, 298.15 K)

## C16H22N6O2 (±0.3 kcal/mol)

| isomer | enthalpy above the lowest of these (kcal/mol) |
| --- | --- |
| C[C@H](c1cncnn1)c1cncnc1CN[C@@H](CO)[C@H]1CCCO1 | 0.0 |
| C[C@H](c1cncnn1)c1cncnc1CN[C@@H](CO)[C@@H]1CCCO1 | 0.1 |
| C[C@H](c1cncnn1)c1cncnc1CN[C@H](CO)[C@@H]1CCCO1 | 1.5 |
| C[C@H](c1cncnn1)c1cncnc1CN[C@H](CO)[C@H]1CCCO1 | 2.0 |

## C10H5F3O2 (±0.7 kcal/mol)

| isomer | enthalpy above the lowest of these (kcal/mol) |
| --- | --- |
| O=c1cc(C(F)(F)F)oc2ccccc12 | 0.0 |
| O=Cc1cc2ccc(C(F)(F)F)cc2o1 | 2.9 |
| O=Cc1ccc2cc(C(F)(F)F)oc2c1 | 4.4 |
| C#Cc1c(C(=O)O)cccc1C(F)(F)F | 20.7 |

## C9H12F3NO2 (±0.2 kcal/mol)

| isomer | enthalpy above the lowest of these (kcal/mol) |
| --- | --- |
| CC(=O)N[C@H]1C[C@@H](C(F)(F)F)CCC1=O | 0.0 |
| CC(=O)N[C@H]1C[C@H](C(F)(F)F)CCC1=O | 1.9 |

## C11H7N3O3 (±0.7 kcal/mol)

| isomer | enthalpy above the lowest of these (kcal/mol) |
| --- | --- |
| N#Cc1ccc(N2C(=O)CC(=O)NC2=O)cc1 | 0.0 |
| O=C(Oc1occ2cnccc12)c1ncc[nH]1 | 53.2 |
| O=C(Oc1ccno1)c1[nH]cc2ncccc12 | 62.3 |
| Cc1ccc(C#N)c(C(=O)Oc2cnon2)c1 | 86.0 |
| O=Cc1ccnc(-c2ccc([N+](=O)[O-])cc2)n1 | 92.2 |
| O=Cc1nccc(-c2ccc([N+](=O)[O-])cc2)n1 | 96.3 |

## C8H15PS (±0.2 kcal/mol)

| isomer | enthalpy above the lowest of these (kcal/mol) |
| --- | --- |
| CS/C(=C/P(C)C)C1CC1 | 0.0 |
| CS/C(=C\P(C)C)C1CC1 | 0.6 |

## C10H14N2OS (±0.2 kcal/mol)

| isomer | enthalpy above the lowest of these (kcal/mol) |
| --- | --- |
| C1C[C@H]2Cc3nnsc3C[C@@H]2CCO1 | 0.0 |
| C1C[C@H]2Cc3nnsc3C[C@H]2CCO1 | 0.3 |